Computed tautomers (isolated molecules, 298.15 K, ±1.6 kJ/mol)

{"tautomer_a": "CC(=O)CC=CCl", "tautomer_b": "C=C(O)CC=CCl", "delta_h_a_to_b_kj_per_mol": 50.6, "delta_g_a_to_b_kj_per_mol": 54.5, "b_at_equilibrium": "<1"}
{"tautomer_a": "CC(=O)CC=CCl", "tautomer_b": "CC(O)=CC=CCl", "delta_h_a_to_b_kj_per_mol": 24.8, "delta_g_a_to_b_kj_per_mol": 28.1, "b_at_equilibrium": "<1"}
{"tautomer_a": "CC(=O)NC=CCCO", "tautomer_b": "C=C(O)NC=CCCO", "delta_h_a_to_b_kj_per_mol": 112.6, "delta_g_a_to_b_kj_per_mol": 112.4, "b_at_equilibrium": "<1"}
{"tautomer_a": "CC(=O)NC=CCCO", "tautomer_b": "CC(O)=NC=CCCO", "delta_h_a_to_b_kj_per_mol": 56.0, "delta_g_a_to_b_kj_per_mol": 60.7, "b_at_equilibrium": "<1"}
{"tautomer_a": "CC(=O)NC=CCCO", "tautomer_b": "CC(=O)N=CCCCO", "delta_h_a_to_b_kj_per_mol": 30.8, "delta_g_a_to_b_kj_per_mol": 32.8, "b_at_equilibrium": "<1"}
{"tautomer_a": "CC(=O)NC=CCCO", "tautomer_b": "C=C(O)N=CCCCO", "delta_h_a_to_b_kj_per_mol": 98.1, "delta_g_a_to_b_kj_per_mol": 103.5, "b_at_equilibrium": "<1"}
{"tautomer_a": "CC(=O)NCC=CC#N", "tautomer_b": "CC(O)=NCC=CC#N", "delta_h_a_to_b_kj_per_mol": 51.8, "delta_g_a_to_b_kj_per_mol": 54.6, "b_at_equilibrium": "<1"}
{"tautomer_a": "CC(=O)NCC=CC#N", "tautomer_b": "C=C(O)NCC=CC#N", "delta_h_a_to_b_kj_per_mol": 101.5, "delta_g_a_to_b_kj_per_mol": 105.4, "b_at_equilibrium": "<1"}
{"tautomer_a": "CC(=O)NCC=CC=O", "tautomer_b": "C=C(O)NCC=CC=O", "delta_h_a_to_b_kj_per_mol": 103.2, "delta_g_a_to_b_kj_per_mol": 107.2, "b_at_equilibrium": "<1"}
{"tautomer_a": "CC(=O)NCC=CC=O", "tautomer_b": "CC(O)=NCC=CC=O", "delta_h_a_to_b_kj_per_mol": 51.6, "delta_g_a_to_b_kj_per_mol": 53.2, "b_at_equilibrium": "<1"}
{"tautomer_a": "CC(=O)NCC=CCl", "tautomer_b": "C=C(O)NCC=CCl", "delta_h_a_to_b_kj_per_mol": 103.4, "delta_g_a_to_b_kj_per_mol": 107.7, "b_at_equilibrium": "<1"}
{"tautomer_a": "CC(=O)NCC=CCl", "tautomer_b": "CC(O)=NCC=CCl", "delta_h_a_to_b_kj_per_mol": 52.5, "delta_g_a_to_b_kj_per_mol": 54.8, "b_at_equilibrium": "<1"}
{"tautomer_a": "CC(=O)NCC=CO", "tautomer_b": "CC(=O)NCCC=O", "delta_h_a_to_b_kj_per_mol": -21.2, "delta_g_a_to_b_kj_per_mol": -25.6, "b_at_equilibrium": ">99"}
{"tautomer_a": "CC(=O)NCC=CO", "tautomer_b": "CC(O)=NCCC=O", "delta_h_a_to_b_kj_per_mol": 36.4, "delta_g_a_to_b_kj_per_mol": 34.5, "b_at_equilibrium": "<1"}
{"tautomer_a": "CC(=O)NCC=CO", "tautomer_b": "C=C(O)NCC=CO", "delta_h_a_to_b_kj_per_mol": 115.4, "delta_g_a_to_b_kj_per_mol": 116.2, "b_at_equilibrium": "<1"}
{"tautomer_a": "CC(=O)NCC=CO", "tautomer_b": "CC(O)=NCC=CO", "delta_h_a_to_b_kj_per_mol": 63.1, "delta_g_a_to_b_kj_per_mol": 60.6, "b_at_equilibrium": "<1"}